**Conformers, calculated (isolated molecules, atoms numbered as in the SMILES, hydrogens last, machine-learned potential, ±0.004 eV)**

**C=C[C@H]1C[C@@H]2CCC[C@H]2[C@@H]1NN**

conformer	shape	relative energy (eV)
1	C1-C2-C3-C4 127°; C9-C10-N11-N12 76°; C10-N11-N12-H29 -85°	0.000
2	C1-C2-C3-C4 120°; C9-C10-N11-N12 -179°; C10-N11-N12-H29 -89°	0.055
3	C1-C2-C3-C4 132°; C9-C10-N11-N12 -61°; C10-N11-N12-H29 86°	0.070
4	C1-C2-C3-C4 -6°; C9-C10-N11-N12 170°; C10-N11-N12-H29 -31°	0.084
5	C1-C2-C3-C4 -122°; C9-C10-N11-N12 73°; C10-N11-N12-H29 86°	0.088

**C=C[C@H]1C[C@@H]2CCCCC[C@H]21**

conformer	shape	relative energy (eV)
1	C1-C2-C3-C4 134°	0.000
2	C1-C2-C3-C4 136°	0.014
3	C1-C2-C3-C4 2°	0.023

**C=C[C@H]1C[C@@H]2CCCCC[C@@H]21**

conformer	shape	relative energy (eV)
1	C1-C2-C3-C4 130°	0.000
2	C1-C2-C3-C4 4°	0.052
3	C1-C2-C3-C4 -109°	0.064
4	C1-C2-C3-C4 -52°	0.089
5	C1-C2-C3-C4 132°	0.100

**C=C[C@H]1C[C@H]2CCN[C@H](C[C@H](F)Cn3nccn3)[C@@H]2O1**

conformer	shape	relative energy (eV)
1	C1-C2-C3-C4 17°; N8-C9-C10-C11 51°; C9-C10-C11-F12 177°; C10-C11-C13-N14 -89°; C11-C13-N14-N15 -68°; C4 on C5 equatorial; C10 on C9 axial; O20 on C19 equatorial	0.000
2	C1-C2-C3-C4 18°; N8-C9-C10-C11 51°; C9-C10-C11-F12 -91°; C10-C11-C13-N14 -65°; C11-C13-N14-N15 -66°; C4 on C5 equatorial; C10 on C9 axial; O20 on C19 equatorial	0.037
3	C1-C2-C3-C4 -119°; N8-C9-C10-C11 49°; C9-C10-C11-F12 -88°; C10-C11-C13-N14 53°; C11-C13-N14-N15 -86°; C4 on C5 equatorial; C10 on C9 axial; O20 on C19 equatorial	0.044
4	C1-C2-C3-C4 118°; N8-C9-C10-C11 54°; C9-C10-C11-F12 -167°; C10-C11-C13-N14 -66°; C11-C13-N14-N15 -56°	0.089
5	C1-C2-C3-C4 -118°; N8-C9-C10-C11 -56°; C9-C10-C11-F12 -167°; C10-C11-C13-N14 54°; C11-C13-N14-N15 -84°	0.128

**C=C[C@H]1C[C@H]2CCN[C@@H](C[C@H](F)Cn3nccn3)[C@H]2O1**

conformer	shape	relative energy (eV)
1	C1-C2-C3-C4 120°; N8-C9-C10-C11 -65°; C9-C10-C11-F12 -66°; C10-C11-C13-N14 -66°; C11-C13-N14-N15 -72°; C4 on C5 equatorial; C10 on C9 equatorial; O20 on C19 axial	0.000
2	C1-C2-C3-C4 119°; N8-C9-C10-C11 -65°; C9-C10-C11-F12 -66°; C10-C11-C13-N14 53°; C11-C13-N14-N15 -85°; C4 on C5 equatorial; C10 on C9 equatorial; O20 on C19 axial	0.030
3	C1-C2-C3-C4 27°; N8-C9-C10-C11 -66°; C9-C10-C11-F12 -66°; C10-C11-C13-N14 -66°; C11-C13-N14-N15 -73°; C4 on C5 equatorial; C10 on C9 equatorial; O20 on C19 axial	0.034
4	C1-C2-C3-C4 -119°; N8-C9-C10-C11 178°; C9-C10-C11-F12 -176°; C10-C11-C13-N14 -82°; C11-C13-N14-N15 109°; C4 on C5 equatorial; C10 on C9 equatorial; O20 on C19 axial	0.035
5	C1-C2-C3-C4 -113°; N8-C9-C10-C11 -63°; C9-C10-C11-F12 -55°; C10-C11-C13-N14 -179°; C11-C13-N14-N15 -115°; C4 on C5 equatorial; C10 on C9 equatorial; O20 on C19 axial	0.071

**C=C[C@H]1C[C@H]2CO[C@H](CS[C@H]3C[C@H]4CCCC[C@@H]4CCO3)[C@@H]2N1**

conformer	shape	relative energy (eV)
1	C1-C2-C3-C4 -114°; O7-C8-C9-S10 141°; C8-C9-S10-C11 67°; C9-S10-C11-C12 165°; C12 on C13 equatorial; C19 on C18 equatorial; hydrogen bond N23-H···O21 2.16 Å	0.000
2	C1-C2-C3-C4 -110°; O7-C8-C9-S10 -55°; C8-C9-S10-C11 -101°; C9-S10-C11-C12 171°; C12 on C13 equatorial; C19 on C18 equatorial	0.152
3	C1-C2-C3-C4 -110°; O7-C8-C9-S10 -56°; C8-C9-S10-C11 -101°; C9-S10-C11-C12 169°; C12 on C13 equatorial; C19 on C18 equatorial	0.153
4	C1-C2-C3-C4 -117°; O7-C8-C9-S10 175°; C8-C9-S10-C11 -55°; C9-S10-C11-C12 -49°; C12 on C13 equatorial; C19 on C18 equatorial	0.319
5	C1-C2-C3-C4 -110°; O7-C8-C9-S10 71°; C8-C9-S10-C11 -104°; C9-S10-C11-C12 77°; C12 on C13 equatorial; C19 on C18 equatorial	0.336